Calculated positions (Å), relaxed molecules. Atoms in the order of the SMILES, hydrogens last

26
C12H13N
C 1.589 -2.442 2.890
C 0.327 -1.889 2.240
C 0.639 -1.061 1.023
C 0.846 -1.735 -0.294
C -0.397 -0.903 -0.064
C -0.580 0.393 -0.753
C 0.500 1.219 -1.079
C 0.303 2.436 -1.710
C -0.991 2.854 -2.030
C -1.199 4.114 -2.680
N -1.363 5.135 -3.201
C -2.079 2.040 -1.714
C -1.867 0.824 -1.082
H 1.354 -3.046 3.765
H 2.246 -1.633 3.208
H 2.144 -3.063 2.187
H -0.230 -1.286 2.960
H -0.328 -2.712 1.945
H 1.242 -0.179 1.205
H 1.582 -1.339 -0.979
H 0.717 -2.807 -0.330
H -1.313 -1.459 0.087
H 1.509 0.913 -0.838
H 1.144 3.068 -1.958
H -3.079 2.364 -1.960
H -2.714 0.197 -0.837

Bonds of each atom but hydrogen, with their lengths:
C1: C2 1.523, H14 1.089, H15 1.090, H16 1.090
C2: C1 1.523, C3 1.505, H17 1.092, H18 1.092
C3: C2 1.505, C4 1.494, C5 1.510, H19 1.084
C4: C3 1.494, C5 1.513, H20 1.081, H21 1.080
C5: C3 1.510, C4 1.513, C6 1.479, H22 1.082
C6: C5 1.479, C7 1.398, C13 1.397
C7: C6 1.398, C8 1.385, H23 1.082
C8: C7 1.385, C9 1.397, H24 1.081
C9: C8 1.397, C10 1.433, C12 1.395
C10: C9 1.433, N11 1.158
N11: C10 1.158
C12: C9 1.395, C13 1.387, H25 1.080
C13: C6 1.397, C12 1.387, H26 1.082

Triple bond: C10#N11
Aromatic bonds: C6:C7, C6:C13, C7:C8, C8:C9, C9:C12, C12:C13

SMILES: CC[C@H]1C[C@@H]1c1ccc(C#N)cc1

---

20
C5H10BNO3
C 1.042 -3.246 -2.151
C 0.213 -2.294 -1.730
C 0.119 -1.853 -0.303
N 0.434 -0.443 -0.163
C -0.447 0.469 0.306
O -1.575 0.151 0.679
C 0.029 1.897 0.343
B -0.496 2.698 1.610
O -1.610 2.328 2.279
O 0.201 3.806 1.986
H 1.701 -3.759 -1.462
H 1.079 -3.544 -3.188
H -0.440 -1.787 -2.431
H -0.896 -1.970 0.077
H 0.788 -2.449 0.319
H 1.324 -0.115 -0.493
H -0.403 2.392 -0.533
H 1.110 1.973 0.241
H -1.958 1.511 1.881
H -0.216 4.239 2.735

Bonds of each atom but hydrogen, with their lengths:
C1: C2 1.331, H11 1.083, H12 1.080
C2: C1 1.331, C3 1.497, H13 1.084
C3: C2 1.497, N4 1.452, H14 1.090, H15 1.091
N4: C3 1.452, C5 1.352, H16 1.004
C5: N4 1.352, O6 1.230, C7 1.506
O6: C5 1.230
C7: C5 1.506, B8 1.588, H17 1.095, H18 1.088
B8: C7 1.588, O9 1.351, O10 1.362
O9: B8 1.351, H19 0.973
O10: B8 1.362, H20 0.960

Double bonds: C1=C2, C5=O6

SMILES: C=CCNC(=O)CB(O)O